**Reaction enthalpies from bond strengths, calculated (isolated molecules, 298.15 K, bond dissociation enthalpies in kcal/mol, from a machine-learned potential, ±0.4 kcal/mol)**

CS(=O)C1CC1 + Cl → CS(=O)C1(Cl)CC1 + [H][H]; broken C-H in CS(=O)C1CC1 106.6, Cl-H in Cl 103.0; formed C-Cl in CS(=O)C1(Cl)CC1 89.5, H-H in [H][H] 104.1; ΔH 209.6 - 193.6 = 16.0 kcal/mol